Calculated enthalpies of homolysis (gas phase, 298.15 K, machine-learned potential, ±0.6 kcal/mol):

**c1ccc2c(c1)ccc1conc12**

bond: radicals formed | enthalpy of homolysis (kcal/mol)
C-H: [c]1onc2c1ccc1ccccc12 + [H] (hydrogen atom) | 118.9
C-H: [c]1cccc2ccc3conc3c12 + [H] (hydrogen atom) | 114.3
C-H: [c]1cc2ccccc2c2nocc12 + [H] (hydrogen atom) | 113.4
C-H: [c]1cc2conc2c2ccccc12 + [H] (hydrogen atom) | 113.4
C-H: [c]1cccc2c1ccc1conc12 + [H] (hydrogen atom) | 113.3
C-H: [c]1ccc2ccc3conc3c2c1 + [H] (hydrogen atom) | 113.2
C-H: [c]1ccc2c(c1)ccc1conc12 + [H] (hydrogen atom) | 112.9

**O=[N+]([O-])c1ccc2c(C3CC3)c[nH]c2c1**

C-C: O=[N+]([O-])c1ccc2[c]c[nH]c2c1 + [CH]1CC1 | 120.1
C-H: O=[N+]([O-])c1ccc2c(C3CC3)[c][nH]c2c1 + [H] (hydrogen atom) | 119.5
C-H: O=[N+]([O-])c1[c]c2[nH]cc(C3CC3)c2cc1 + [H] (hydrogen atom) | 116.2
C-H: O=[N+]([O-])c1[c]cc2c(C3CC3)c[nH]c2c1 + [H] (hydrogen atom) | 115.6
C-H: O=[N+]([O-])c1c[c]c2c(C3CC3)c[nH]c2c1 + [H] (hydrogen atom) | 113.4
C-H: O=[N+]([O-])c1ccc2c(C3[CH]C3)c[nH]c2c1 + [H] (hydrogen atom) | 108.8
C-H: O=[N+]([O-])c1ccc2c([C]3CC3)c[nH]c2c1 + [H] (hydrogen atom) | 97.9
N-H: O=[N+]([O-])c1ccc2c(c1)[N]C=C2C1CC1 + [H] (hydrogen atom) | 89.9
C-N: O=[N+][O-] + [c]1ccc2c(C3CC3)c[nH]c2c1 | 75.6

**Cc1ccc(-c2cc(-c3cccs3)on2)cc1**

C-C: Cc1ccc(-c2c[c]on2)cc1 + [c]1cccs1 | 130.9
C-C: Cc1cc[c]cc1 + [c]1cc(-c2cccs2)on1 | 124.2
C-H: Cc1ccc(-c2[c]c(-c3cccs3)on2)cc1 + [H] (hydrogen atom) | 120.8
C-H: Cc1ccc(-c2cc(-c3cc[c]s3)on2)cc1 + [H] (hydrogen atom) | 117.9
C-H: Cc1ccc(-c2cc(-c3[c]ccs3)on2)cc1 + [H] (hydrogen atom) | 116.2
C-H: Cc1ccc(-c2cc(-c3c[c]cs3)on2)cc1 + [H] (hydrogen atom) | 115.8
C-H: Cc1[c]cc(-c2cc(-c3cccs3)on2)cc1 + [H] (hydrogen atom) | 112.6
C-H: Cc1c[c]c(-c2cc(-c3cccs3)on2)cc1 + [H] (hydrogen atom) | 112.3
C-C: [CH3] (methyl radical) + [c]1ccc(-c2cc(-c3cccs3)on2)cc1 | 103.6
C-H: [CH2]c1ccc(-c2cc(-c3cccs3)on2)cc1 + [H] (hydrogen atom) | 88.7